Electron affinities of radicals (calculated, gas phase, 298.15 K, from a machine-learned potential, ±2 kJ/mol)

{"radical": "CCNC(=O)[C](O)CF", "anion": "CCNC(=O)[C-](O)CF", "electron_affinity_kj_per_mol": 135.8}
{"radical": "CNC(=O)[CH]CC1CC1", "anion": "CNC(=O)[CH-]CC1CC1", "electron_affinity_kj_per_mol": 136.6}
{"radical": "C[C](NC(C)=O)C(=O)O", "anion": "CC(=O)N[C-](C)C(=O)O", "electron_affinity_kj_per_mol": 162.9}
{"radical": "C=C(C)[C](C)C(=O)O", "anion": "C=C(C)[C-](C)C(=O)O", "electron_affinity_kj_per_mol": 173.4}
{"radical": "C[C](OC(C)=O)C(=O)O", "anion": "CC(=O)O[C-](C)C(=O)O", "electron_affinity_kj_per_mol": 184.0}
{"radical": "CC#C[C](CN)C(=O)O", "anion": "CC#C[C-](CN)C(=O)O", "electron_affinity_kj_per_mol": 189.1}
{"radical": "C[C](CC(C)=O)C(=O)O", "anion": "CC(=O)C[C-](C)C(=O)O", "electron_affinity_kj_per_mol": 190.6}
{"radical": "C#C[C](C)C(=O)O", "anion": "C#C[C-](C)C(=O)O", "electron_affinity_kj_per_mol": 194.1}
{"radical": "C[C](B(O)O)C(=O)O", "anion": "C[C-](B(O)O)C(=O)O", "electron_affinity_kj_per_mol": 225.0}
{"radical": "C[N]C(=O)CCC1CC1", "anion": "C[N-]C(=O)CCC1CC1", "electron_affinity_kj_per_mol": 257.0}
{"radical": "C[C](C#N)C(=O)O", "anion": "C[C-](C#N)C(=O)O", "electron_affinity_kj_per_mol": 257.3}
{"radical": "[CH2]C(=O)OC(C)C(=O)O", "anion": "[CH2-]C(=O)OC(C)C(=O)O", "electron_affinity_kj_per_mol": 264.8}
{"radical": "CCNC(=O)C([O])CF", "anion": "CCNC(=O)C([O-])CF", "electron_affinity_kj_per_mol": 275.5}
{"radical": "C[C](C(=O)O)C(=O)O", "anion": "C[C-](C(=O)O)C(=O)O", "electron_affinity_kj_per_mol": 285.1}
{"radical": "C[C](C(C)=O)C(=O)O", "anion": "CC(=O)[C-](C)C(=O)O", "electron_affinity_kj_per_mol": 290.4}
{"radical": "CC[N]C(=O)C(O)CF", "anion": "CC[N-]C(=O)C(O)CF", "electron_affinity_kj_per_mol": 322.0}
{"radical": "C=C(C)C(C)C([O])=O", "anion": "C=C(C)C(C)C(=O)[O-]", "electron_affinity_kj_per_mol": 336.9}
{"radical": "C#CC(C)C([O])=O", "anion": "C#CC(C)C(=O)[O-]", "electron_affinity_kj_per_mol": 349.2}
{"radical": "CC(=O)[N]C(C)C(=O)O", "anion": "CC(=O)[N-]C(C)C(=O)O", "electron_affinity_kj_per_mol": 353.5}
{"radical": "CC(=O)CC(C)C([O])=O", "anion": "CC(=O)CC(C)C(=O)[O-]", "electron_affinity_kj_per_mol": 355.8}
{"radical": "CC#CC(CN)C([O])=O", "anion": "CC#CC(CN)C(=O)[O-]", "electron_affinity_kj_per_mol": 356.7}
{"radical": "[C]#CC(C)C(=O)O", "anion": "[C-]#CC(C)C(=O)O", "electron_affinity_kj_per_mol": 363.0}
{"radical": "CC(=O)OC(C)C([O])=O", "anion": "CC(=O)OC(C)C(=O)[O-]", "electron_affinity_kj_per_mol": 364.5}
{"radical": "CC(=O)C(C)C([O])=O", "anion": "CC(=O)C(C)C(=O)[O-]", "electron_affinity_kj_per_mol": 367.3}
{"radical": "CC(B(O)O)C([O])=O", "anion": "CC(B(O)O)C(=O)[O-]", "electron_affinity_kj_per_mol": 377.6}
{"radical": "CC(=O)NC(C)C([O])=O", "anion": "CC(=O)NC(C)C(=O)[O-]", "electron_affinity_kj_per_mol": 389.9}
{"radical": "CC(C#N)C([O])=O", "anion": "CC(C#N)C(=O)[O-]", "electron_affinity_kj_per_mol": 395.3}
{"radical": "CC(B([O])O)C(=O)O", "anion": "CC(B([O-])O)C(=O)O", "electron_affinity_kj_per_mol": 400.8}
{"radical": "CC(C([O])=O)C(=O)O", "anion": "CC(C(=O)[O-])C(=O)O", "electron_affinity_kj_per_mol": 436.3}